Bond dissociation enthalpy by substituent, computed (gas phase, 298.15 K, from a machine-learned potential, ±0.6 kcal/mol):

{"substituent": "H", "molecule": "NC(=O)CCO", "product": "NC(=O)CC[O] + [H]", "bond_dissociation_enthalpy_kcal_per_mol": 107.3}
{"substituent": "amino", "molecule": "NC(=O)CC(N)O", "product": "NC(=O)CC(N)[O] + [H]", "bond_dissociation_enthalpy_kcal_per_mol": 108.1}
{"substituent": "methyl", "molecule": "CC(O)CC(N)=O", "product": "CC([O])CC(N)=O + [H]", "bond_dissociation_enthalpy_kcal_per_mol": 108.5}
{"substituent": "phenyl", "molecule": "NC(=O)CC(O)c1ccccc1", "product": "NC(=O)CC([O])c1ccccc1 + [H]", "bond_dissociation_enthalpy_kcal_per_mol": 108.7}
{"substituent": "fluoro", "molecule": "NC(=O)CC(O)F", "product": "NC(=O)CC([O])F + [H]", "bond_dissociation_enthalpy_kcal_per_mol": 108.7}
{"substituent": "4-fluorophenyl", "molecule": "NC(=O)CC(O)c1ccc(F)cc1", "product": "NC(=O)CC([O])c1ccc(F)cc1 + [H]", "bond_dissociation_enthalpy_kcal_per_mol": 109.0}
{"substituent": "methoxymethyl", "molecule": "COCC(O)CC(N)=O", "product": "COCC([O])CC(N)=O + [H]", "bond_dissociation_enthalpy_kcal_per_mol": 109.3}
{"substituent": "chloromethyl", "molecule": "NC(=O)CC(O)CCl", "product": "NC(=O)CC([O])CCl + [H]", "bond_dissociation_enthalpy_kcal_per_mol": 109.7}
{"substituent": "carboxymethyl", "molecule": "NC(=O)CC(O)CC(=O)O", "product": "NC(=O)CC([O])CC(=O)O + [H]", "bond_dissociation_enthalpy_kcal_per_mol": 109.9}

{"substituent": "bromo", "molecule": "CN(C)N1CCC(Br)CC1=O", "product": "CN(C)N1C[CH]C(Br)CC1=O + [H]", "bond_dissociation_enthalpy_kcal_per_mol": 96.8}
{"substituent": "mercapto", "molecule": "CN(C)N1CCC(S)CC1=O", "product": "CN(C)N1C[CH]C(S)CC1=O + [H]", "bond_dissociation_enthalpy_kcal_per_mol": 98.3}
{"substituent": "methylsulfonyl", "molecule": "CN(C)N1CCC(S(C)(=O)=O)CC1=O", "product": "CN(C)N1C[CH]C(S(C)(=O)=O)CC1=O + [H]", "bond_dissociation_enthalpy_kcal_per_mol": 98.7}
{"substituent": "chloro", "molecule": "CN(C)N1CCC(Cl)CC1=O", "product": "CN(C)N1C[CH]C(Cl)CC1=O + [H]", "bond_dissociation_enthalpy_kcal_per_mol": 98.8}
{"substituent": "methylthio", "molecule": "CSC1CCN(N(C)C)C(=O)C1", "product": "CSC1[CH]CN(N(C)C)C(=O)C1 + [H]", "bond_dissociation_enthalpy_kcal_per_mol": 98.8}
{"substituent": "acetyl", "molecule": "CC(=O)C1CCN(N(C)C)C(=O)C1", "product": "CC(=O)C1[CH]CN(N(C)C)C(=O)C1 + [H]", "bond_dissociation_enthalpy_kcal_per_mol": 99.1}
{"substituent": "tert-butyl", "molecule": "CN(C)N1CCC(C(C)(C)C)CC1=O", "product": "CN(C)N1C[CH]C(C(C)(C)C)CC1=O + [H]", "bond_dissociation_enthalpy_kcal_per_mol": 99.1}
{"substituent": "isopropyl", "molecule": "CC(C)C1CCN(N(C)C)C(=O)C1", "product": "CC(C)C1[CH]CN(N(C)C)C(=O)C1 + [H]", "bond_dissociation_enthalpy_kcal_per_mol": 99.3}
{"substituent": "hydroxymethyl", "molecule": "CN(C)N1CCC(CO)CC1=O", "product": "CN(C)N1C[CH]C(CO)CC1=O + [H]", "bond_dissociation_enthalpy_kcal_per_mol": 99.4}
{"substituent": "phenyl", "molecule": "CN(C)N1CCC(c2ccccc2)CC1=O", "product": "CN(C)N1C[CH]C(c2ccccc2)CC1=O + [H]", "bond_dissociation_enthalpy_kcal_per_mol": 99.4}
{"substituent": "H", "molecule": "CN(C)N1CCCCC1=O", "product": "CN(C)N1C[CH]CCC1=O + [H]", "bond_dissociation_enthalpy_kcal_per_mol": 99.4}
{"substituent": "ethyl", "molecule": "CCC1CCN(N(C)C)C(=O)C1", "product": "CCC1[CH]CN(N(C)C)C(=O)C1 + [H]", "bond_dissociation_enthalpy_kcal_per_mol": 99.5}
{"substituent": "formyl", "molecule": "CN(C)N1CCC(C=O)CC1=O", "product": "CN(C)N1C[CH]C(C=O)CC1=O + [H]", "bond_dissociation_enthalpy_kcal_per_mol": 99.6}
{"substituent": "methyl", "molecule": "CC1CCN(N(C)C)C(=O)C1", "product": "CC1[CH]CN(N(C)C)C(=O)C1 + [H]", "bond_dissociation_enthalpy_kcal_per_mol": 99.7}
{"substituent": "cyclopropyl", "molecule": "CN(C)N1CCC(C2CC2)CC1=O", "product": "CN(C)N1C[CH]C(C2CC2)CC1=O + [H]", "bond_dissociation_enthalpy_kcal_per_mol": 99.7}
{"substituent": "dimethylamino", "molecule": "CN(C)C1CCN(N(C)C)C(=O)C1", "product": "CN(C)C1[CH]CN(N(C)C)C(=O)C1 + [H]", "bond_dissociation_enthalpy_kcal_per_mol": 99.8}
{"substituent": "benzyl", "molecule": "CN(C)N1CCC(Cc2ccccc2)CC1=O", "product": "CN(C)N1C[CH]C(Cc2ccccc2)CC1=O + [H]", "bond_dissociation_enthalpy_kcal_per_mol": 99.8}
{"substituent": "methoxycarbonyl", "molecule": "COC(=O)C1CCN(N(C)C)C(=O)C1", "product": "COC(=O)C1[CH]CN(N(C)C)C(=O)C1 + [H]", "bond_dissociation_enthalpy_kcal_per_mol": 100.1}
{"substituent": "vinyl", "molecule": "C=CC1CCN(N(C)C)C(=O)C1", "product": "C=CC1[CH]CN(N(C)C)C(=O)C1 + [H]", "bond_dissociation_enthalpy_kcal_per_mol": 100.1}
{"substituent": "aminomethyl", "molecule": "CN(C)N1CCC(CN)CC1=O", "product": "CN(C)N1C[CH]C(CN)CC1=O + [H]", "bond_dissociation_enthalpy_kcal_per_mol": 100.1}
{"substituent": "carbamoyl", "molecule": "CN(C)N1CCC(C(N)=O)CC1=O", "product": "CN(C)N1C[CH]C(C(N)=O)CC1=O + [H]", "bond_dissociation_enthalpy_kcal_per_mol": 100.1}
{"substituent": "carboxy", "molecule": "CN(C)N1CCC(C(=O)O)CC1=O", "product": "CN(C)N1C[CH]C(C(=O)O)CC1=O + [H]", "bond_dissociation_enthalpy_kcal_per_mol": 100.2}
{"substituent": "nitro", "molecule": "CN(C)N1CCC([N+](=O)[O-])CC1=O", "product": "CN(C)N1C[CH]C([N+](=O)[O-])CC1=O + [H]", "bond_dissociation_enthalpy_kcal_per_mol": 100.2}
{"substituent": "methoxy", "molecule": "COC1CCN(N(C)C)C(=O)C1", "product": "COC1[CH]CN(N(C)C)C(=O)C1 + [H]", "bond_dissociation_enthalpy_kcal_per_mol": 100.2}
{"substituent": "acetoxy", "molecule": "CC(=O)OC1CCN(N(C)C)C(=O)C1", "product": "CC(=O)OC1[CH]CN(N(C)C)C(=O)C1 + [H]", "bond_dissociation_enthalpy_kcal_per_mol": 100.3}
{"substituent": "trifluoromethyl", "molecule": "CN(C)N1CCC(C(F)(F)F)CC1=O", "product": "CN(C)N1C[CH]C(C(F)(F)F)CC1=O + [H]", "bond_dissociation_enthalpy_kcal_per_mol": 100.5}
{"substituent": "ethynyl", "molecule": "C#CC1CCN(N(C)C)C(=O)C1", "product": "C#CC1[CH]CN(N(C)C)C(=O)C1 + [H]", "bond_dissociation_enthalpy_kcal_per_mol": 100.5}
{"substituent": "cyano", "molecule": "CN(C)N1CCC(C#N)CC1=O", "product": "CN(C)N1C[CH]C(C#N)CC1=O + [H]", "bond_dissociation_enthalpy_kcal_per_mol": 100.7}
{"substituent": "amino", "molecule": "CN(C)N1CCC(N)CC1=O", "product": "CN(C)N1C[CH]C(N)CC1=O + [H]", "bond_dissociation_enthalpy_kcal_per_mol": 100.7}
{"substituent": "fluoro", "molecule": "CN(C)N1CCC(F)CC1=O", "product": "CN(C)N1C[CH]C(F)CC1=O + [H]", "bond_dissociation_enthalpy_kcal_per_mol": 100.8}
{"substituent": "acetamido", "molecule": "CC(=O)NC1CCN(N(C)C)C(=O)C1", "product": "CC(=O)NC1[CH]CN(N(C)C)C(=O)C1 + [H]", "bond_dissociation_enthalpy_kcal_per_mol": 100.8}
{"substituent": "hydroxy", "molecule": "CN(C)N1CCC(O)CC1=O", "product": "CN(C)N1C[CH]C(O)CC1=O + [H]", "bond_dissociation_enthalpy_kcal_per_mol": 100.8}

{"substituent": "bromo", "molecule": "CC(=O)OCCCCCBr", "product": "CC(=O)OCCC[CH]CBr + [H]", "bond_dissociation_enthalpy_kcal_per_mol": 96.4}
{"substituent": "benzyl", "molecule": "CC(=O)OCCCCCCc1ccccc1", "product": "CC(=O)OCCC[CH]CCc1ccccc1 + [H]", "bond_dissociation_enthalpy_kcal_per_mol": 97.0}
{"substituent": "carbamoyl", "molecule": "CC(=O)OCCCCCC(N)=O", "product": "CC(=O)OCCC[CH]CC(N)=O + [H]", "bond_dissociation_enthalpy_kcal_per_mol": 97.2}
{"substituent": "acetamido", "molecule": "CC(=O)NCCCCCOC(C)=O", "product": "CC(=O)NC[CH]CCCOC(C)=O + [H]", "bond_dissociation_enthalpy_kcal_per_mol": 97.3}
{"substituent": "formyl", "molecule": "CC(=O)OCCCCCC=O", "product": "CC(=O)OCCC[CH]CC=O + [H]", "bond_dissociation_enthalpy_kcal_per_mol": 97.3}
{"substituent": "mercapto", "molecule": "CC(=O)OCCCCCS", "product": "CC(=O)OCCC[CH]CS + [H]", "bond_dissociation_enthalpy_kcal_per_mol": 97.4}
{"substituent": "methylsulfonyl", "molecule": "CC(=O)OCCCCCS(C)(=O)=O", "product": "CC(=O)OCCC[CH]CS(C)(=O)=O + [H]", "bond_dissociation_enthalpy_kcal_per_mol": 97.4}
{"substituent": "chloro", "molecule": "CC(=O)OCCCCCCl", "product": "CC(=O)OCCC[CH]CCl + [H]", "bond_dissociation_enthalpy_kcal_per_mol": 97.6}
{"substituent": "methylthio", "molecule": "CSCCCCCOC(C)=O", "product": "CSC[CH]CCCOC(C)=O + [H]", "bond_dissociation_enthalpy_kcal_per_mol": 97.7}
{"substituent": "isopropyl", "molecule": "CC(=O)OCCCCCC(C)C", "product": "CC(=O)OCCC[CH]CC(C)C + [H]", "bond_dissociation_enthalpy_kcal_per_mol": 97.8}
{"substituent": "tert-butyl", "molecule": "CC(=O)OCCCCCC(C)(C)C", "product": "CC(=O)OCCC[CH]CC(C)(C)C + [H]", "bond_dissociation_enthalpy_kcal_per_mol": 97.8}
{"substituent": "aminomethyl", "molecule": "CC(=O)OCCCCCCN", "product": "CC(=O)OCCC[CH]CCN + [H]", "bond_dissociation_enthalpy_kcal_per_mol": 97.8}
{"substituent": "acetyl", "molecule": "CC(=O)CCCCCOC(C)=O", "product": "CC(=O)C[CH]CCCOC(C)=O + [H]", "bond_dissociation_enthalpy_kcal_per_mol": 98.1}
{"substituent": "acetoxy", "molecule": "CC(=O)OCCCCCOC(C)=O", "product": "CC(=O)OC[CH]CCCOC(C)=O + [H]", "bond_dissociation_enthalpy_kcal_per_mol": 98.2}
{"substituent": "dimethylamino", "molecule": "CC(=O)OCCCCCN(C)C", "product": "CC(=O)OCCC[CH]CN(C)C + [H]", "bond_dissociation_enthalpy_kcal_per_mol": 98.2}
{"substituent": "trifluoromethyl", "molecule": "CC(=O)OCCCCCC(F)(F)F", "product": "CC(=O)OCCC[CH]CC(F)(F)F + [H]", "bond_dissociation_enthalpy_kcal_per_mol": 98.3}
{"substituent": "nitro", "molecule": "CC(=O)OCCCCC[N+](=O)[O-]", "product": "CC(=O)OCCC[CH]C[N+](=O)[O-] + [H]", "bond_dissociation_enthalpy_kcal_per_mol": 98.3}
{"substituent": "hydroxy", "molecule": "CC(=O)OCCCCCO", "product": "CC(=O)OCCC[CH]CO + [H]", "bond_dissociation_enthalpy_kcal_per_mol": 98.4}
{"substituent": "hydroxymethyl", "molecule": "CC(=O)OCCCCCCO", "product": "CC(=O)OCCC[CH]CCO + [H]", "bond_dissociation_enthalpy_kcal_per_mol": 98.5}
{"substituent": "H", "molecule": "CCCCCOC(C)=O", "product": "C[CH]CCCOC(C)=O + [H]", "bond_dissociation_enthalpy_kcal_per_mol": 98.6}
{"substituent": "phenyl", "molecule": "CC(=O)OCCCCCc1ccccc1", "product": "CC(=O)OCCC[CH]Cc1ccccc1 + [H]", "bond_dissociation_enthalpy_kcal_per_mol": 98.8}
{"substituent": "methoxycarbonyl", "molecule": "COC(=O)CCCCCOC(C)=O", "product": "COC(=O)C[CH]CCCOC(C)=O + [H]", "bond_dissociation_enthalpy_kcal_per_mol": 98.9}
{"substituent": "methyl", "molecule": "CCCCCCOC(C)=O", "product": "CC[CH]CCCOC(C)=O + [H]", "bond_dissociation_enthalpy_kcal_per_mol": 99.0}
{"substituent": "cyano", "molecule": "CC(=O)OCCCCCC#N", "product": "CC(=O)OCCC[CH]CC#N + [H]", "bond_dissociation_enthalpy_kcal_per_mol": 99.0}
{"substituent": "ethyl", "molecule": "CCCCCCCOC(C)=O", "product": "CCC[CH]CCCOC(C)=O + [H]", "bond_dissociation_enthalpy_kcal_per_mol": 99.0}
{"substituent": "cyclopropyl", "molecule": "CC(=O)OCCCCCC1CC1", "product": "CC(=O)OCCC[CH]CC1CC1 + [H]", "bond_dissociation_enthalpy_kcal_per_mol": 99.1}
{"substituent": "carboxy", "molecule": "CC(=O)OCCCCCC(=O)O", "product": "CC(=O)OCCC[CH]CC(=O)O + [H]", "bond_dissociation_enthalpy_kcal_per_mol": 99.2}
{"substituent": "amino", "molecule": "CC(=O)OCCCCCN", "product": "CC(=O)OCCC[CH]CN + [H]", "bond_dissociation_enthalpy_kcal_per_mol": 99.2}
{"substituent": "vinyl", "molecule": "C=CCCCCCOC(C)=O", "product": "C=CC[CH]CCCOC(C)=O + [H]", "bond_dissociation_enthalpy_kcal_per_mol": 99.4}
{"substituent": "methoxy", "molecule": "COCCCCCOC(C)=O", "product": "COC[CH]CCCOC(C)=O + [H]", "bond_dissociation_enthalpy_kcal_per_mol": 99.5}
{"substituent": "fluoro", "molecule": "CC(=O)OCCCCCF", "product": "CC(=O)OCCC[CH]CF + [H]", "bond_dissociation_enthalpy_kcal_per_mol": 100.0}
{"substituent": "ethynyl", "molecule": "C#CCCCCCOC(C)=O", "product": "C#CC[CH]CCCOC(C)=O + [H]", "bond_dissociation_enthalpy_kcal_per_mol": 100.3}